Conformers of NC(=O)[C@@H]1CN[C@](F)([C@@H](O)Br)CC[C@@H]1OC(F)(F)F (calculated, isolated molecules, atoms numbered as in the SMILES, hydrogens last, machine-learned potential, ±0.4 kJ/mol)

conformer: shape | energy above the lowest (kJ/mol)
1: H20-N1-C2-O3 -169°; N1-C2-C4-C5 66°; N6-C7-C9-O10 -61°; C7-C9-O10-H27 47°; C13-C14-O15-C16 66°; hydrogen bond N1-H···O15 2.14 Å | 0.00
2: H20-N1-C2-O3 8°; N1-C2-C4-C5 -110°; N6-C7-C9-O10 58°; C7-C9-O10-H27 51°; C13-C14-O15-C16 126° | 1.35
3: H20-N1-C2-O3 11°; N1-C2-C4-C5 -132°; N6-C7-C9-O10 -59°; C7-C9-O10-H27 47°; C13-C14-O15-C16 140° | 6.31
4: H20-N1-C2-O3 10°; N1-C2-C4-C5 51°; N6-C7-C9-O10 -69°; C7-C9-O10-H27 56°; C13-C14-O15-C16 130°; hydrogen bond N1-H···N6 2.08 Å | 6.97
5: H20-N1-C2-O3 -11°; N1-C2-C4-C5 40°; N6-C7-C9-O10 58°; C7-C9-O10-H27 58°; C13-C14-O15-C16 104° | 9.75